## Computed conformers of CC(C)[C@]1(C)CO[C@H](C(F)(F)F)C1 (isolated molecules, atoms numbered as in the SMILES, hydrogens last, machine-learned potential, ±0.4 kJ/mol)

| conformer | shape | energy above the lowest (kJ/mol) |
| --- | --- | --- |
| 1 | C1-C2-C4-C5 64°; O7-C8-C9-F10 -60° | 0.0 |
| 2 | C1-C2-C4-C5 -67°; O7-C8-C9-F10 -60° | 7.0 |
| 3 | C1-C2-C4-C5 70°; O7-C8-C9-F10 -60° | 8.3 |
| 4 | C1-C2-C4-C5 175°; O7-C8-C9-F10 61° | 10.0 |